# Computed electron affinities of radicals (isolated molecules, 298.15 K, ±0.02 eV)

radical: anion, electron affinity (eV)
CS(=O)(=O)COC(=O)[C](O)Br: CS(=O)(=O)COC(=O)[C-](O)Br, 2.227
CS(=O)(=O)[C](O)C(=O)OCCc1ccccc1: CS(=O)(=O)[C-](O)C(=O)OCCc1ccccc1, 2.527
CS(=O)(=O)[C](O)C(=O)OCS: CS(=O)(=O)[C-](O)C(=O)OCS, 2.571
CS(=O)(=O)[C](O)C(=O)OCF: CS(=O)(=O)[C-](O)C(=O)OCF, 2.673
CS(=O)(=O)[C](O)C(=O)OCCl: CS(=O)(=O)[C-](O)C(=O)OCCl, 2.691
CS(=O)(=O)[CH]OC(=O)C(O)Br: CS(=O)(=O)[CH-]OC(=O)C(O)Br, 2.731
[CH2]S(=O)(=O)C(O)C(=O)OCCc1ccccc1: [CH2-]S(=O)(=O)C(O)C(=O)OCCc1ccccc1, 2.751
[CH2]S(=O)(=O)C(O)C(=O)OCS: [CH2-]S(=O)(=O)C(O)C(=O)OCS, 2.848
CS(=O)(=O)[CH]OC(=O)C(O)C#N: CS(=O)(=O)[CH-]OC(=O)C(O)C#N, 2.886
[CH2]S(=O)(=O)C(O)C(=O)OCCl: [CH2-]S(=O)(=O)C(O)C(=O)OCCl, 2.891
CS(=O)(=O)COC(=O)[C](O)C#N: CS(=O)(=O)COC(=O)[C-](O)C#N, 2.892
CS(=O)(=O)C(O)C(=O)OC[S]: CS(=O)(=O)C(O)C(=O)OC[S-], 3.043
[CH2]S(=O)(=O)C(O)C(=O)OCF: [CH2-]S(=O)(=O)C(O)C(=O)OCF, 3.052
[CH2]S(=O)(=O)COC(=O)C(O)C#N: [CH2-]S(=O)(=O)COC(=O)C(O)C#N, 3.119
CS(=O)(=O)COC(=O)C([O])C#N: CS(=O)(=O)COC(=O)C([O-])C#N, 3.756